Computed bond lengths and angles (isolated molecules, atoms numbered as in the SMILES, hydrogens last)

CO[C@@H]1CC[C@@H](C(C)=O)C1=O:

bond: length (Å)
- C1-O2: 1.418
- O2-C3: 1.419
- C3-C4: 1.512
- C4-C5: 1.536
- C5-C6: 1.528
- C6-C7: 1.529
- C7-C8: 1.501
- C7=O9: 1.210
- C6-C10: 1.537
- C10=O11: 1.207
- C10-C3: 1.533

angle: value (degrees)
- C1-O2-C3: 113.1
- O2-C3-C4: 108.0
- O2-C3-C10: 107.0
- C4-C3-C10: 103.3
- C3-C4-C5: 104.1
- C4-C5-C6: 104.4
- C5-C6-C7: 113.1
- C5-C6-C10: 104.6
- C7-C6-C10: 107.4
- C6-C7-C8: 115.9
- C6-C7-O9: 121.0
- C8-C7-O9: 123.1
- C6-C10-O11: 125.9
- C6-C10-C3: 108.2

C#C[C@@H]1[C@H]2C=CC=C[C@@H]12:

bond: length (Å)
- C1#C2: 1.207
- C2-C3: 1.435
- C3-C4: 1.513
- C4-C5: 1.468
- C5=C6: 1.346
- C6-C7: 1.453
- C7=C8: 1.346
- C8-C9: 1.468
- C9-C3: 1.513
- C9-C4: 1.537

angle: value (degrees)
- C1-C2-C3: 179.1
- C2-C3-C4: 118.4
- C2-C3-C9: 118.4
- C4-C3-C9: 61.0
- C3-C4-C5: 118.9
- C3-C4-C9: 59.5
- C5-C4-C9: 116.6
- C4-C5-C6: 121.6
- C5-C6-C7: 121.3
- C6-C7-C8: 121.3
- C7-C8-C9: 121.6
- C8-C9-C3: 118.9
- C8-C9-C4: 116.6
- C3-C9-C4: 59.5

CN(C)C/N=C\CC(=O)O:

bond: length (Å)
- C1-N2: 1.464
- N2-C3: 1.459
- N2-C4: 1.463
- C4-N5: 1.455
- N5=C6: 1.273
- C6-C7: 1.507
- C7-C8: 1.529
- C8=O9: 1.201
- C8-O10: 1.331

angle: value (degrees)
- C1-N2-C3: 110.2
- C1-N2-C4: 110.4
- C3-N2-C4: 110.0
- N2-C4-N5: 111.1
- C4-N5-C6: 117.9
- N5-C6-C7: 129.0
- C6-C7-C8: 110.7
- C7-C8-O9: 122.5
- C7-C8-O10: 114.9
- O9-C8-O10: 122.5

C=C[C@@H](S)OC(=O)CBr:

bond: length (Å)
- C1=C2: 1.331
- C2-C3: 1.491
- C3-S4: 1.814
- C3-O5: 1.429
- O5-C6: 1.345
- C6=O7: 1.201
- C6-C8: 1.503
- C8-Br9: 1.938

angle: value (degrees)
- C1-C2-C3: 125.1
- C2-C3-S4: 111.5
- C2-C3-O5: 109.0
- S4-C3-O5: 111.6
- C3-O5-C6: 115.3
- O5-C6-O7: 124.7
- O5-C6-C8: 110.9
- O7-C6-C8: 124.4
- C6-C8-Br9: 109.1